Computed enthalpies of homolysis (isolated molecules, 298.15 K, ±0.02 eV):

C1CC2OCCC2O1:

bond	radicals formed	enthalpy of homolysis (eV)
C-H	[CH]1CC2OCCC2O1 + hydrogen atom, [H]	4.077
C-H	C1CC2OCC[C]2O1 + hydrogen atom, [H]	4.293
C-H	[CH]1COC2CCOC12 + hydrogen atom, [H]	4.324

c1ccc2sccc2c1:

bond	radicals formed	enthalpy of homolysis (eV)
C-H	[c]1cccc2sccc12 + hydrogen atom, [H]	4.898
C-H	[c]1ccc2ccsc2c1 + hydrogen atom, [H]	4.901
C-H	[c]1ccc2sccc2c1 + hydrogen atom, [H]	4.903
C-H	[c]1cccc2ccsc12 + hydrogen atom, [H]	4.918
C-H	[c]1csc2ccccc12 + hydrogen atom, [H]	5.018
C-H	[c]1cc2ccccc2s1 + hydrogen atom, [H]	5.075